Calculated bond lengths and angles (gas phase, atoms numbered as in the SMILES, hydrogens last)

O=C[C@H]1CSc2ccccc21:

| bond | length (Å) |
| --- | --- |
| O1=C2 | 1.204 |
| C2-C3 | 1.522 |
| C3-C4 | 1.526 |
| C4-S5 | 1.823 |
| S5-C6 | 1.756 |
| C6:C7 | 1.390 |
| C7:C8 | 1.392 |
| C8:C9 | 1.391 |
| C9:C10 | 1.394 |
| C10:C11 | 1.387 |
| C11-C3 | 1.507 |
| C11:C6 | 1.397 |
| C2-H12 | 1.105 |
| C3-H13 | 1.094 |
| C4-H14 | 1.087 |
| C4-H15 | 1.087 |
| C7-H16 | 1.081 |
| C8-H17 | 1.081 |
| C9-H18 | 1.080 |
| C10-H19 | 1.083 |

| angle | value (degrees) |
| --- | --- |
| O1-C2-C3 | 124.3 |
| C2-C3-C4 | 112.2 |
| C2-C3-C11 | 109.3 |
| C4-C3-C11 | 107.2 |
| C3-C4-S5 | 106.5 |
| C4-S5-C6 | 91.4 |
| S5-C6-C7 | 126.0 |
| S5-C6-C11 | 113.3 |
| C7-C6-C11 | 120.8 |
| C6-C7-C8 | 118.8 |
| C7-C8-C9 | 120.8 |
| C8-C9-C10 | 120.0 |
| C9-C10-C11 | 119.6 |
| C10-C11-C3 | 126.9 |

O=C[C@H]1Cc2ccc(/C=N/O)cc2C[C@H]1S:

| bond | length (Å) |
| --- | --- |
| O1=C2 | 1.205 |
| C2-C3 | 1.509 |
| C3-C4 | 1.519 |
| C4-C5 | 1.508 |
| C5:C6 | 1.401 |
| C6:C7 | 1.381 |
| C7:C8 | 1.401 |
| C8-C9 | 1.462 |
| C9=N10 | 1.277 |
| N10-O11 | 1.398 |
| C8:C12 | 1.390 |
| C12:C13 | 1.397 |
| C13-C14 | 1.509 |
| C14-C15 | 1.522 |
| C15-S16 | 1.822 |
| C15-C3 | 1.530 |
| C13:C5 | 1.395 |
| C2-H17 | 1.107 |
| C3-H18 | 1.099 |
| C4-H19 | 1.090 |
| C4-H20 | 1.093 |
| C6-H21 | 1.083 |
| C7-H22 | 1.080 |
| C9-H23 | 1.088 |
| O11-H24 | 0.960 |
| C12-H25 | 1.084 |
| C14-H26 | 1.090 |
| C14-H27 | 1.095 |
| C15-H28 | 1.092 |
| S16-H29 | 1.339 |

| angle | value (degrees) |
| --- | --- |
| O1-C2-C3 | 124.3 |
| C2-C3-C4 | 112.0 |
| C2-C3-C15 | 111.2 |
| C4-C3-C15 | 112.0 |
| C3-C4-C5 | 113.2 |
| C4-C5-C6 | 119.0 |
| C4-C5-C13 | 122.1 |
| C6-C5-C13 | 118.9 |
| C5-C6-C7 | 121.7 |
| C6-C7-C8 | 119.6 |
| C7-C8-C9 | 122.2 |
| C7-C8-C12 | 118.8 |
| C9-C8-C12 | 118.9 |
| C8-C9-N10 | 121.0 |

O=C[C@H]1Cc2ccc(/C=N/O)cc2C[C@@H]1S:

| bond | length (Å) |
| --- | --- |
| O1=C2 | 1.208 |
| C2-C3 | 1.506 |
| C3-C4 | 1.537 |
| C4-C5 | 1.506 |
| C5:C6 | 1.401 |
| C6:C7 | 1.381 |
| C7:C8 | 1.401 |
| C8-C9 | 1.462 |
| C9=N10 | 1.277 |
| N10-O11 | 1.398 |
| C8:C12 | 1.390 |
| C12:C13 | 1.397 |
| C13-C14 | 1.508 |
| C14-C15 | 1.524 |
| C15-S16 | 1.819 |
| C15-C3 | 1.521 |
| C13:C5 | 1.393 |
| C2-H17 | 1.105 |
| C3-H18 | 1.095 |
| C4-H19 | 1.095 |
| C4-H20 | 1.092 |
| C6-H21 | 1.083 |
| C7-H22 | 1.080 |
| C9-H23 | 1.088 |
| O11-H24 | 0.959 |
| C12-H25 | 1.084 |
| C14-H26 | 1.090 |
| C14-H27 | 1.096 |
| C15-H28 | 1.090 |
| S16-H29 | 1.336 |

| angle | value (degrees) |
| --- | --- |
| O1-C2-C3 | 124.5 |
| C2-C3-C4 | 106.4 |
| C2-C3-C15 | 114.2 |
| C4-C3-C15 | 109.8 |
| C3-C4-C5 | 112.9 |
| C4-C5-C6 | 119.5 |
| C4-C5-C13 | 121.3 |
| C6-C5-C13 | 119.2 |
| C5-C6-C7 | 121.5 |
| C6-C7-C8 | 119.6 |
| C7-C8-C9 | 122.2 |
| C7-C8-C12 | 118.9 |
| C9-C8-C12 | 118.9 |
| C8-C9-N10 | 120.9 |

O=C[C@H]1Cc2ccccc2S1:

| bond | length (Å) |
| --- | --- |
| O1=C2 | 1.205 |
| C2-C3 | 1.515 |
| C3-C4 | 1.526 |
| C4-C5 | 1.504 |
| C5:C6 | 1.387 |
| C6:C7 | 1.393 |
| C7:C8 | 1.392 |
| C8:C9 | 1.392 |
| C9:C10 | 1.389 |
| C10-S11 | 1.763 |
| S11-C3 | 1.830 |
| C10:C5 | 1.395 |
| C2-H12 | 1.103 |
| C3-H13 | 1.090 |
| C4-H14 | 1.089 |
| C4-H15 | 1.092 |
| C6-H16 | 1.082 |
| C7-H17 | 1.080 |
| C8-H18 | 1.081 |
| C9-H19 | 1.081 |

| angle | value (degrees) |
| --- | --- |
| O1-C2-C3 | 123.8 |
| C2-C3-C4 | 112.9 |
| C2-C3-S11 | 106.6 |
| C4-C3-S11 | 106.7 |
| C3-C4-C5 | 106.1 |
| C4-C5-C6 | 126.9 |
| C4-C5-C10 | 113.7 |
| C6-C5-C10 | 119.3 |
| C5-C6-C7 | 119.7 |
| C6-C7-C8 | 120.3 |
| C7-C8-C9 | 120.6 |
| C8-C9-C10 | 118.4 |
| C9-C10-S11 | 125.5 |
| C9-C10-C5 | 121.6 |